**Geometry and vibrations (calculated, isolated molecules, Å, at the energy minimum)**

C=Cc1cccc(C)c1CCC[C@@H]1CCC[C@H]2CCC[C@H]12, C21H30

51
C=Cc1cccc(C)c1CCC[C@@H]1CCC[C@H]2CCC[C@H]12
C 2.265 -4.473 -1.212
H 0.121 -3.977 -1.414
H 1.919 -5.488 -1.020
H -3.504 4.552 -2.571
C -3.269 4.804 -0.454
H 0.299 -0.826 -1.787
H -2.823 2.749 -3.810
H 2.681 -2.774 2.407
C -2.526 2.092 -2.995
C 2.667 -2.588 0.277
C 0.647 -0.409 -0.838
H 0.216 1.591 -1.481
H -1.823 0.286 0.370
C -1.800 2.357 1.990
H -3.173 1.215 -3.020
C -2.830 4.221 0.723
H 2.617 0.033 1.202
C -2.191 2.218 -0.484
H 0.361 -1.634 2.405
H 1.720 -0.246 -0.954
H 0.361 1.446 0.251
C -0.031 0.943 -0.635
H -0.935 2.576 3.897
H 0.816 -3.433 0.855
C 1.079 -3.480 -1.261
H 4.239 -3.985 -0.347
C 2.991 -2.040 1.655
C 0.731 -0.910 1.672
H 3.042 -1.885 -0.477
H 1.218 -2.778 -2.083
C 3.186 -3.982 -0.068
H -1.077 4.125 2.900
H -1.509 1.751 -3.191
H -0.683 -1.672 0.254
H -2.932 4.750 1.661
H 3.080 -4.627 0.808
H 2.419 -0.362 2.896
C 2.235 -0.731 1.886
H 4.066 -1.891 1.777
C 1.160 -2.741 0.073
C 0.386 -1.436 0.269
C -2.279 2.936 0.722
H 2.793 -4.495 -2.164
C -2.627 2.816 -1.678
H -1.941 0.284 -1.369
H 0.212 0.029 1.873
C -3.162 4.101 -1.648
H -3.702 5.794 -0.443
H -1.906 1.287 2.119
C -1.245 3.059 2.983
C -1.555 0.852 -0.522

Frequencies (harmonic, cm-1): 22, 25, 40, 62, 69, 79, 87, 114, 145, 157, 176, 190, 205, 241, 251, 300, 320, 331, 356, 365, 381, 390, 410, 449, 471, 497, 529, 532, 545, 560, 593, 618, 647, 680, 700, 744, 766, 770, 791, 806, 821, 845, 862, 879, 885, 908, 915, 917, 920, 932, 932, 972, 978, 988, 1016, 1018, 1026, 1029, 1047, 1052, 1059, 1066, 1081, 1090, 1100, 1109, 1118, 1129, 1141, 1157, 1186, 1194, 1199, 1209, 1226, 1240, 1248, 1265, 1276, 1285, 1288, 1292, 1300, 1317, 1322, 1323, 1327, 1330, 1331, 1344, 1348, 1356, 1372, 1376, 1388, 1393, 1400, 1404, 1417, 1422, 1445, 1475, 1482, 1486, 1492, 1495, 1498, 1500, 1502, 1505, 1512, 1514, 1521, 1522, 1627, 1640, 1675, 2966, 2996, 3008, 3009, 3020, 3023, 3026, 3030, 3033, 3036, 3048, 3057, 3062, 3063, 3065, 3073, 3075, 3080, 3085, 3095, 3095, 3099, 3113, 3123, 3147, 3164, 3172, 3185, 3201, 3240
Zero-point energy: 1215 kJ/mol
Entropy at 298.15 K (vibrations below 60 cm^-1 counted as 60): 612.7 J/(mol K)
Rotational constants (GHz): 0.645, 0.142, 0.122

C=Cc1cccc(/C=N\O)c1/N=N/c1[nH]cc2c1NCCC2, C16H17N5O

39
C=Cc1cccc(/C=N\O)c1/N=N/c1[nH]cc2c1NCCC2
N 1.896 0.238 1.271
H -4.998 -0.512 -1.202
C 3.135 -1.667 0.366
N -0.545 0.193 -0.247
C -2.911 -0.316 -0.783
C -1.120 4.145 0.133
C -1.854 0.593 -0.576
O -3.986 -2.376 -2.282
H 3.724 1.297 1.262
H -0.267 4.798 0.249
H 4.800 -0.175 2.939
N 1.604 -2.437 -1.068
H 5.117 -0.903 0.643
C -2.714 -1.758 -0.550
C 3.921 -0.523 2.398
C -3.370 2.440 -0.908
H 1.125 -2.993 -1.751
C 4.339 -1.411 1.220
H -4.231 -3.228 -2.649
H 0.008 2.582 -0.674
C 1.055 -1.309 -0.481
N -3.212 -2.760 -1.170
C 3.109 0.684 1.932
H 3.438 -3.489 -0.887
H 4.771 -2.342 1.585
C -4.186 0.183 -1.055
H -2.090 -2.054 0.283
H -3.541 3.504 -0.993
C -4.414 1.549 -1.122
C -0.979 2.924 -0.392
H 1.131 0.870 1.093
H -2.079 4.516 0.467
C 2.843 -2.653 -0.561
C -2.087 1.981 -0.615
H -5.404 1.920 -1.345
C 2.007 -0.820 0.426
N -0.173 -0.886 -0.833
H 3.309 -1.103 3.091
H 2.827 1.299 2.785

Frequencies (harmonic, cm-1): 18, 36, 44, 53, 78, 103, 109, 127, 139, 172, 216, 226, 241, 265, 291, 303, 308, 323, 372, 384, 400, 420, 443, 448, 466, 482, 525, 545, 556, 560, 593, 612, 624, 664, 671, 699, 725, 747, 770, 797, 804, 824, 845, 879, 883, 889, 908, 922, 929, 940, 944, 978, 992, 998, 1021, 1051, 1098, 1102, 1109, 1128, 1130, 1188, 1204, 1207, 1220, 1244, 1263, 1286, 1294, 1297, 1310, 1327, 1343, 1349, 1371, 1376, 1381, 1383, 1405, 1441, 1442, 1468, 1475, 1487, 1497, 1504, 1515, 1526, 1600, 1618, 1628, 1641, 1675, 1698, 2983, 3027, 3048, 3080, 3099, 3104, 3147, 3178, 3180, 3184, 3200, 3226, 3239, 3257, 3590, 3689, 3847
Zero-point energy: 823 kJ/mol
Entropy at 298.15 K (vibrations below 60 cm^-1 counted as 60): 597.2 J/(mol K)
Rotational constants (GHz): 0.439, 0.183, 0.136

C=Cc1cccc(CC(C)C)c1NN, C12H18N2

32
C=Cc1cccc(CC(C)C)c1NN
H -0.186 -1.731 3.259
H 2.237 0.250 0.428
C -1.982 2.081 -0.221
C -0.848 2.658 -0.772
H 1.438 4.352 -0.869
N 1.325 -0.291 -1.283
C -1.018 -1.594 -0.112
C -0.772 -1.425 2.393
C -0.223 -3.566 1.212
H -1.802 -1.752 2.554
H -0.682 -2.159 -0.987
H -2.829 2.695 0.048
H -2.921 0.247 0.375
H 3.019 0.687 -0.926
H 2.717 4.075 -2.172
H -0.770 -0.336 2.346
C -0.953 -0.112 -0.377
C 1.410 2.462 -1.817
N 2.504 -0.070 -0.499
C 0.245 1.873 -1.142
C 0.195 0.485 -0.923
C 1.877 3.697 -1.609
H 1.123 -1.275 -1.226
H 1.898 1.820 -2.543
H -0.819 3.722 -0.966
C -2.033 0.703 -0.042
H 0.215 -4.021 0.323
H 0.819 -1.714 0.997
H 0.341 -3.907 2.080
C -0.217 -2.045 1.118
H -2.063 -1.875 0.038
H -1.246 -3.936 1.310

Frequencies (harmonic, cm-1): 44, 59, 68, 103, 128, 138, 198, 226, 235, 247, 261, 267, 297, 344, 367, 372, 406, 428, 504, 516, 542, 589, 605, 683, 713, 777, 787, 808, 846, 878, 899, 926, 932, 933, 941, 967, 978, 985, 991, 1041, 1052, 1090, 1126, 1152, 1167, 1184, 1203, 1237, 1246, 1283, 1293, 1312, 1319, 1323, 1328, 1374, 1382, 1407, 1422, 1450, 1472, 1489, 1493, 1496, 1507, 1510, 1517, 1531, 1636, 1640, 1679, 1689, 3017, 3021, 3025, 3028, 3062, 3097, 3102, 3111, 3116, 3146, 3153, 3171, 3186, 3204, 3241, 3444, 3561, 3597
Zero-point energy: 738 kJ/mol
Entropy at 298.15 K (vibrations below 60 cm^-1 counted as 60): 500.0 J/(mol K)
Rotational constants (GHz): 1.134, 0.470, 0.372

C=Cc1cccc(CCCO)n1, C10H13NO

25
C=Cc1cccc(CCCO)n1
C -0.914 0.214 0.544
N 0.371 0.507 0.321
H 1.319 -1.301 0.567
H 2.953 0.360 0.516
H 0.040 -1.774 -1.162
C -1.642 2.082 -0.768
H -2.147 -0.913 1.869
H -1.256 -3.148 1.226
C -1.953 0.981 0.014
C -0.308 2.385 -0.997
O 1.267 -2.257 0.428
H -2.425 2.696 -1.190
H 0.126 -3.473 -0.714
C 0.677 1.574 -0.434
H -0.023 3.237 -1.598
C 3.117 1.206 -0.135
H -2.979 0.712 0.221
C 2.095 1.884 -0.663
C 0.080 -2.462 -0.312
C -1.184 -1.013 1.368
C -1.175 -2.305 0.539
H 2.289 2.733 -1.308
H -2.047 -2.333 -0.120
H -0.415 -1.082 2.136
H 4.136 1.492 -0.347

Frequencies (harmonic, cm-1): 32, 82, 92, 117, 175, 204, 219, 253, 329, 382, 435, 459, 502, 533, 586, 604, 644, 705, 735, 762, 782, 837, 868, 915, 924, 955, 964, 1004, 1011, 1013, 1039, 1079, 1095, 1109, 1116, 1170, 1186, 1214, 1235, 1275, 1287, 1310, 1329, 1358, 1385, 1414, 1447, 1458, 1473, 1484, 1494, 1500, 1515, 1620, 1630, 1686, 3013, 3031, 3059, 3082, 3098, 3113, 3161, 3172, 3186, 3197, 3208, 3258, 3676
Zero-point energy: 558 kJ/mol
Entropy at 298.15 K (vibrations below 60 cm^-1 counted as 60): 437.2 J/(mol K)
Rotational constants (GHz): 1.216, 0.830, 0.542

C=Cc1cccc(Cc2cc(/C=C/SC)c(C)cc2O)c1, C19H20OS

41
C=Cc1cccc(Cc2cc(/C=C/SC)c(C)cc2O)c1
C -0.523 -0.683 -1.010
H -0.952 -4.293 1.043
C 2.270 3.821 2.055
H -2.656 -1.371 -2.646
C 0.738 -0.139 -0.796
H 1.849 1.268 -1.964
H 2.982 0.452 0.076
H -1.288 -0.049 -1.442
C -0.139 -4.225 0.319
H 2.586 4.458 2.870
H -5.800 -2.903 -4.147
H -0.037 1.474 1.266
O 2.967 -0.511 0.075
H -0.133 3.590 5.374
C 1.701 -0.947 -0.185
H -0.427 -4.816 -0.550
C 0.140 -2.797 -0.064
C 1.166 2.973 2.214
H 1.210 4.535 4.538
C -2.176 -2.549 -0.952
H -4.525 -1.685 -4.301
H 0.178 1.707 -1.681
H 3.147 3.033 -1.124
C 2.592 3.014 -0.195
H 0.744 -4.679 0.764
H -4.114 -3.419 -4.350
C 1.061 1.274 -1.206
C 0.382 2.909 3.454
C -4.766 -2.670 -3.907
H 3.830 4.491 0.753
C 1.497 2.165 -0.062
H 2.171 -2.849 0.641
C -2.981 -2.128 -1.940
C 0.803 2.149 1.149
H -2.529 -3.353 -0.317
S -4.629 -2.676 -2.110
C 2.974 3.839 0.864
H -0.364 2.123 3.485
C 1.397 -2.256 0.172
C -0.846 -2.000 -0.673
C 0.498 3.722 4.508

Frequencies (harmonic, cm-1): 16, 25, 29, 34, 50, 60, 82, 106, 128, 157, 166, 183, 188, 204, 216, 234, 244, 268, 308, 314, 338, 376, 400, 422, 429, 447, 461, 476, 515, 544, 560, 571, 600, 645, 672, 722, 726, 735, 738, 758, 782, 810, 819, 842, 874, 886, 906, 914, 926, 928, 939, 960, 965, 978, 994, 1000, 1014, 1018, 1027, 1046, 1060, 1107, 1118, 1175, 1186, 1189, 1198, 1211, 1246, 1261, 1263, 1296, 1312, 1321, 1326, 1335, 1346, 1354, 1358, 1361, 1417, 1442, 1466, 1475, 1476, 1486, 1491, 1495, 1504, 1526, 1536, 1615, 1631, 1644, 1648, 1673, 1683, 3028, 3036, 3048, 3074, 3099, 3129, 3137, 3141, 3151, 3153, 3160, 3163, 3165, 3166, 3171, 3188, 3189, 3204, 3248, 3772
Zero-point energy: 882 kJ/mol
Entropy at 298.15 K (vibrations below 60 cm^-1 counted as 60): 637.0 J/(mol K)
Rotational constants (GHz): 0.445, 0.119, 0.112